**Electron affinities of radicals, computed (isolated molecules, 298.15 K, machine-learned potential, ±0.6 kcal/mol)**

radical,anion,electron affinity (kcal/mol)
CCOC(=O)[C](O)C(C)(C)C,CCOC(=O)[C-](O)C(C)(C)C,27.1
CC(CC1CC1)OC(=O)[CH]c1ccco1,CC(CC1CC1)OC(=O)[CH-]c1ccco1,41.7
[O]c1ccsc1,[O-]c1ccsc1,45.9
[CH2]C(=O)c1cccc2ccc(C(=O)OC)cc12,[CH2-]C(=O)c1cccc2ccc(C(=O)OC)cc12,54.0
CCOC(=O)C([O])C(C)(C)C,CCOC(=O)C([O-])C(C)(C)C,55.7
[CH2]S(=O)(=O)C(=O)CCC(=O)CC#N,[CH2-]S(=O)(=O)C(=O)CCC(=O)CC#N,71.1
CS(=O)(=O)C(=O)[CH]CC(=O)CC#N,CS(=O)(=O)C(=O)[CH-]CC(=O)CC#N,82.8
CS(=O)(=O)C(=O)CCC(=O)[CH]C#N,CS(=O)(=O)C(=O)CCC(=O)[CH-]C#N,83.1